Conformers, computed (isolated molecules, atoms numbered as in the SMILES, hydrogens last, machine-learned potential, ±0.4 kJ/mol)

**NC[C@H]1CCC[C@@H](Cc2cccc3ccnnc23)C[C@H]1N**

| conformer | shape | ΔE (kJ/mol) |
| --- | --- | --- |
| 1 | H22-N1-C2-C3 -63°; N1-C2-C3-C4 -179°; C6-C7-C8-C9 -62°; C7-C8-C9-C10 103°; C19-C20-N21-H44 -165° | 0.0 |
| 2 | H22-N1-C2-C3 -173°; N1-C2-C3-C4 68°; C6-C7-C8-C9 -69°; C7-C8-C9-C10 105°; C19-C20-N21-H44 -61° | 1.2 |
| 3 | H22-N1-C2-C3 55°; N1-C2-C3-C4 66°; C6-C7-C8-C9 -170°; C7-C8-C9-C10 -107°; C19-C20-N21-H44 -172° | 3.8 |
| 4 | H22-N1-C2-C3 -61°; N1-C2-C3-C4 179°; C6-C7-C8-C9 -58°; C7-C8-C9-C10 106°; C19-C20-N21-H44 -44° | 4.4 |
| 5 | H22-N1-C2-C3 -171°; N1-C2-C3-C4 65°; C6-C7-C8-C9 -167°; C7-C8-C9-C10 -105°; C19-C20-N21-H44 -60° | 5.1 |

**NC[C@H]1CCC[C@@H](Cc2cccc3ccnnc23)C[C@@H]1N**

| conformer | shape | ΔE (kJ/mol) |
| --- | --- | --- |
| 1 | H22-N1-C2-C3 -64°; N1-C2-C3-C4 -78°; C6-C7-C8-C9 61°; C7-C8-C9-C10 -90°; C19-C20-N21-H44 -70° | 0.0 |
| 2 | H22-N1-C2-C3 170°; N1-C2-C3-C4 -65°; C6-C7-C8-C9 176°; C7-C8-C9-C10 66°; C19-C20-N21-H44 60° | 3.7 |
| 3 | H22-N1-C2-C3 -171°; N1-C2-C3-C4 166°; C6-C7-C8-C9 -174°; C7-C8-C9-C10 -105°; C19-C20-N21-H44 64°; hydrogen bond N21-H···N1 2.08 Å | 5.0 |
| 4 | H22-N1-C2-C3 -56°; N1-C2-C3-C4 165°; C6-C7-C8-C9 -169°; C7-C8-C9-C10 -104°; C19-C20-N21-H44 64°; hydrogen bond N21-H···N1 2.08 Å | 5.1 |
| 5 | H22-N1-C2-C3 72°; N1-C2-C3-C4 69°; C6-C7-C8-C9 -177°; C7-C8-C9-C10 65°; C19-C20-N21-H44 -52° | 5.1 |

**CN(CN)[C@]12C[C@H](S(N)(=O)=O)[C@H](CNc3ccc[nH]3)O[C@@H]1CCO2**

| conformer | shape | ΔE (kJ/mol) |
| --- | --- | --- |
| 1 | C1-N2-C3-N4 -73°; N2-C3-N4-H30 -91°; C1-N2-C5-C6 151°; C6-C7-S8-N9 -92°; C7-S8-N9-H35 -142°; N2 on C5 axial; O24 on C5 equatorial; S8 on C7 axial; C13 on C12 equatorial; C22 on C21 equatorial; hydrogen bond N4-H···O10 2.19 Å; hydrogen bond N14-H···O11 2.05 Å | 0.0 |
| 2 | C1-N2-C3-N4 66°; N2-C3-N4-H30 -152°; C1-N2-C5-C6 -86°; C6-C7-S8-N9 23°; C7-S8-N9-H35 -95°; N2 on C5 axial; O24 on C5 equatorial; S8 on C7 axial; C13 on C12 equatorial; C22 on C21 equatorial; hydrogen bond N4-H···O11 2.14 Å; hydrogen bond N14-H···O10 2.17 Å | 14.7 |
| 3 | C1-N2-C3-N4 63°; N2-C3-N4-H30 -60°; C1-N2-C5-C6 140°; C6-C7-S8-N9 29°; C7-S8-N9-H35 133°; N2 on C5 axial; O24 on C5 equatorial; S8 on C7 axial; C13 on C12 equatorial; C22 on C21 equatorial; hydrogen bond N14-H···O10 2.19 Å | 17.3 |
| 4 | C1-N2-C3-N4 66°; N2-C3-N4-H30 87°; C1-N2-C5-C6 -86°; C6-C7-S8-N9 23°; C7-S8-N9-H35 138°; N2 on C5 axial; O24 on C5 equatorial; S8 on C7 axial; C13 on C12 equatorial; C22 on C21 equatorial; hydrogen bond N4-H···O11 2.13 Å | 19.8 |
| 5 | C1-N2-C3-N4 62°; N2-C3-N4-H30 83°; C1-N2-C5-C6 142°; C6-C7-S8-N9 146°; C7-S8-N9-H35 130°; N2 on C5 axial; O24 on C5 equatorial; S8 on C7 axial; C13 on C12 equatorial; C22 on C21 equatorial | 20.3 |